Reaction enthalpies from bond strengths (computed, gas phase, 298.15 K, bond dissociation enthalpies in kJ/mol, ±2 kJ/mol)

C1SCC(C2CO2)S1 + chlorine (ClCl) -> hydrogen chloride (Cl) + ClC1SCSC1C1CO1; broken H-C in C1SCC(C2CO2)S1 386.4, Cl-Cl in chlorine (ClCl) 242.0; formed H-Cl in hydrogen chloride (Cl) 431.1, C-Cl in ClC1SCSC1C1CO1 315.9; ΔH 628.4 - 747.0 = -118.6 kJ/mol